Computed conformers (gas phase, atoms numbered as in the SMILES, hydrogens last, ±0.4 kJ/mol):

C[C@@H]1OCC[C@]23CCN[C@@]2(C(F)F)S[C@H](NN)[C@@H]13:

conformer	shape	relative energy (kJ/mol)
1	N9-C10-C11-F12 -177°; S14-C15-N16-N17 62°; C15-N16-N17-H35 158°; C1 on C2 equatorial; C7 on C6 axial; C10 on C6 equatorial; C15 on C18 equatorial	0.0
2	N9-C10-C11-F12 -176°; S14-C15-N16-N17 57°; C15-N16-N17-H35 78°; C1 on C2 equatorial; C7 on C6 axial; C10 on C6 equatorial; C15 on C18 equatorial	2.3
3	N9-C10-C11-F12 -52°; S14-C15-N16-N17 -55°; C15-N16-N17-H35 30°; C1 on C2 equatorial; C7 on C6 axial; C10 on C6 equatorial; C15 on C18 equatorial	8.9
4	N9-C10-C11-F12 63°; S14-C15-N16-N17 -58°; C15-N16-N17-H35 -158°; C1 on C2 equatorial; C7 on C6 axial; C10 on C6 equatorial; C15 on C18 equatorial	9.1
5	N9-C10-C11-F12 -53°; S14-C15-N16-N17 58°; C15-N16-N17-H35 80°; C1 on C2 equatorial; C7 on C6 axial; C10 on C6 equatorial; C15 on C18 equatorial	11.3

C[C@@H]1OCCC[C@@H](CC(=O)c2nn[nH]n2)[C@@H]1C(C)(C)C:

conformer	shape	relative energy (kJ/mol)
1	C6-C7-C8-C9 -162°; C7-C8-C9-O10 72°; C8-C9-C11-N12 2°; C7-C16-C17-C18 -175°	0.0
2	C6-C7-C8-C9 -51°; C7-C8-C9-O10 110°; C8-C9-C11-N12 169°; C7-C16-C17-C18 65°	0.6
3	C6-C7-C8-C9 65°; C7-C8-C9-O10 79°; C8-C9-C11-N12 -7°; C7-C16-C17-C18 -56°	1.3
4	C6-C7-C8-C9 -59°; C7-C8-C9-O10 -62°; C8-C9-C11-N12 3°; C7-C16-C17-C18 73°	5.2
5	C6-C7-C8-C9 -64°; C7-C8-C9-O10 -18°; C8-C9-C11-N12 -3°; C7-C16-C17-C18 -48°	6.0

C[C@@H]1OCCC[C@@H](CC(=O)c2nn[nH]n2)[C@H]1C(C)(C)C:

conformer	shape	relative energy (kJ/mol)
1	C6-C7-C8-C9 -82°; C7-C8-C9-O10 -3°; C8-C9-C11-N12 1°; C7-C16-C17-C18 51°	0.0
2	C6-C7-C8-C9 -54°; C7-C8-C9-O10 109°; C8-C9-C11-N12 -11°; C7-C16-C17-C18 176°	0.6
3	C6-C7-C8-C9 -80°; C7-C8-C9-O10 -3°; C8-C9-C11-N12 -176°; C7-C16-C17-C18 -69°	2.2
4	C6-C7-C8-C9 -75°; C7-C8-C9-O10 -1°; C8-C9-C11-N12 179°; C7-C16-C17-C18 -43°	8.2
5	C6-C7-C8-C9 -171°; C7-C8-C9-O10 25°; C8-C9-C11-N12 -177°; C7-C16-C17-C18 -161°	10.5